Distorted molecules: calculated positions (Å) and forces (meV/Å, ±9); atoms in the order of the SMILES, hydrogens last

## COCC(=O)C[C@H](O)[N+](=O)[O-]

Energy above the relaxed shape: 1022 meV

atom x y z Fx Fy Fz
C1 -0.306 1.329 -3.083 6 10 -29
O2 0.143 0.817 -1.845 -2 -2 12
C3 -0.623 -0.283 -1.437 26 -23 10
C4 -0.159 -0.769 -0.083 54 86 -28
O5 -0.516 -1.858 0.318 -44 -44 43
C6 0.725 0.143 0.727 75 -37 -20
C7 0.892 -0.318 2.166 344 559 -330
O8 1.363 -1.589 2.327 -112 -132 86
N9 -0.470 -0.143 2.871 6760 11573 -6471
O10 -0.925 -0.995 3.323 -7052 -13620 7139
O11 -0.924 0.993 2.851 -93 1615 -342
H12 0.328 2.175 -3.331 -11 -19 10
H13 -0.228 0.574 -3.869 5 3 0
H14 -1.345 1.660 -3.013 -4 9 3
H15 -0.551 -1.117 -2.143 -2 1 -1
H16 -1.684 -0.018 -1.339 -14 7 -1
H17 1.707 0.170 0.251 -15 -2 -38
H18 0.336 1.158 0.688 -7 11 21
H19 1.539 0.365 2.711 41 1 -36
H20 0.760 -2.175 1.849 43 2 -28

## COC(=O)C[C@H](O)OC(C)=O

Energy above the relaxed shape: 236 meV

atom x y z Fx Fy Fz
C1 -2.642 -0.725 2.407 709 -311 1043
O2 -1.253 -0.319 2.316 -427 948 899
C3 -0.571 -0.821 1.295 -1067 -327 734
O4 -1.093 -1.602 0.560 42 -818 -1406
C5 0.839 -0.396 1.297 962 114 557
C6 1.415 -0.349 -0.069 -912 -2414 -1377
O7 2.749 -0.068 -0.022 216 378 190
O8 0.649 0.647 -0.790 182 -13 549
C9 0.935 0.704 -2.085 65 211 -848
C10 0.060 1.697 -2.812 -273 -682 477
O11 1.792 0.023 -2.604 -28 117 40
H12 -2.670 -1.813 2.572 -167 493 -31
H13 -3.155 -0.485 1.501 -300 150 -498
H14 -3.057 -0.169 3.272 347 -427 -636
H15 1.410 -1.141 1.879 -203 415 -153
H16 0.949 0.582 1.748 1 64 304
H17 1.211 -1.364 -0.596 329 1716 655
H18 3.050 -0.134 -0.930 212 -62 -223
H19 0.051 2.632 -2.254 30 19 -245
H20 -0.960 1.279 -2.774 348 293 -169
H21 0.400 1.794 -3.839 -64 139 136

## ClC/N=C/C=C\Oc1ccccc1

Energy above the relaxed shape: 2200 meV

atom x y z Fx Fy Fz
Cl1 -3.249 1.419 4.563 -295 1788 808
C2 -2.895 -0.061 3.853 162 -4260 -1447
N3 -1.460 -0.316 3.685 -255 976 -791
C4 -1.038 -0.328 2.464 -1401 -114 647
C5 0.337 -0.510 2.226 2114 -7 1736
C6 0.918 -0.594 1.060 1080 142 -4708
O7 0.121 -0.530 -0.122 -420 -1267 2115
C8 0.635 -0.176 -1.327 1453 2389 2713
C9 0.117 -0.777 -2.433 623 -117 -1758
C10 0.581 -0.402 -3.681 -797 427 -1063
C11 1.455 0.660 -3.747 404 -1633 -5808
C12 1.907 1.181 -2.656 5229 5933 5841
C13 1.566 0.926 -1.309 -4639 -6349 -9206
H14 -3.421 -0.190 2.850 374 420 1220
H15 -3.212 -0.922 4.526 -52 1284 -714
H16 -1.660 -0.259 1.554 -159 169 559
H17 1.046 -0.504 3.061 -603 -231 -74
H18 2.015 -0.723 0.776 -1548 231 956
H19 -0.547 -1.582 -2.402 -1019 -1002 630
H20 0.230 -0.768 -4.661 -44 -386 991
H21 1.958 0.924 -4.763 -1213 -293 1942
H22 2.744 2.004 -2.661 -1586 -1411 -709
H23 1.853 1.287 -0.491 2594 3309 6119

## C[Si](C)(C)[C@H]1C(=O)OC[C@@H]1c1ccco1

Energy above the relaxed shape: 594 meV

atom x y z Fx Fy Fz
C1 1.943 -1.999 -0.852 333 -730 -525
Si2 0.171 -1.500 -0.947 -155 1111 1012
C3 -0.946 -2.928 -1.209 -178 -185 -275
C4 -0.088 -0.188 -2.264 1545 800 1686
C5 -0.266 -0.684 0.792 -1387 -564 -2574
C6 0.031 -1.606 1.893 757 1606 1583
O7 -0.079 -2.775 1.964 -200 -1688 2
O8 0.546 -0.869 2.973 -573 30 -865
C9 0.409 0.529 2.649 1090 -181 288
C10 0.413 0.604 1.128 1568 347 -276
C11 -0.138 1.855 0.585 -904 -906 73
C12 0.353 2.915 -0.029 1290 3048 -1110
C13 -0.739 3.859 -0.283 -840 -3873 1626
C14 -1.869 3.186 0.175 2867 1140 -886
O15 -1.466 1.999 0.667 -2234 -903 986
H16 2.619 -1.172 -0.677 127 234 -42
H17 2.113 -2.738 -0.070 -86 -2 104
H18 2.233 -2.492 -1.799 -24 301 337
H19 -0.725 -3.424 -2.141 137 -130 -452
H20 -1.978 -2.618 -1.265 -386 191 11
H21 -0.874 -3.674 -0.441 131 -241 524
H22 -1.061 0.217 -2.225 -1304 312 -80
H23 0.591 0.694 -2.100 -420 -893 -176
H24 0.109 -0.601 -3.211 192 -420 -1340
H25 -1.371 -0.542 0.748 518 -79 179
H26 -0.495 0.935 3.080 -351 11 53
H27 1.275 1.032 3.061 3 126 227
H28 1.466 0.581 0.731 -710 -92 658
H29 1.397 3.137 -0.251 -379 -283 111
H30 -0.703 4.777 -0.727 169 2105 -1013
H31 -2.893 3.459 0.190 -596 -195 158

## C=C[C@H](N/C=C\B(O)O)C(=O)OC

Energy above the relaxed shape: 469 meV

atom x y z Fx Fy Fz
C1 0.129 -3.444 1.414 23 -1 -35
C2 0.293 -2.379 0.634 -72 13 49
C3 -0.147 -0.997 1.022 -61 -173 -315
N4 -0.919 -0.393 -0.042 -72 10 10
C5 -1.626 0.751 0.211 21 -30 -42
C6 -2.018 1.672 -0.701 -16 12 10
B7 -1.646 1.641 -2.190 16 -8 11
O8 -0.869 0.616 -2.681 -9 6 34
O9 -2.031 2.593 -3.099 -37 37 -4
C10 1.073 -0.158 1.395 -2345 -3170 -8856
O11 1.311 0.187 2.420 2255 3338 10112
O12 1.823 0.106 0.318 347 39 -932
C13 2.985 0.902 0.581 -128 -94 -26
H14 -0.354 -3.366 2.379 -16 6 12
H15 0.475 -4.420 1.108 7 -6 2
H16 0.785 -2.467 -0.327 13 -5 -17
H17 -0.760 -1.044 1.922 -7 4 2
H18 -0.522 -0.453 -0.969 3 5 -6
H19 -1.901 0.861 1.255 -10 0 12
H20 -2.632 2.473 -0.307 9 -5 -11
H21 -0.700 0.728 -3.618 4 0 -31
H22 -2.573 3.280 -2.712 27 -26 -9
H23 3.653 0.379 1.261 25 9 1
H24 3.457 1.054 -0.382 7 8 28
H25 2.695 1.851 1.023 18 32 -1

## C=C/C=N\C[N+](=O)[O-]

Energy above the relaxed shape: 831 meV

atom x y z Fx Fy Fz
C1 -0.387 -1.426 -2.113 -724 3807 414
C2 -0.302 -0.642 -1.006 -1827 869 -1601
C3 0.151 -1.108 0.280 1277 -2462 -1327
N4 0.248 -0.475 1.360 -406 172 1608
C5 -0.315 0.845 1.484 5921 -1035 2981
N6 0.845 1.849 1.024 -2938 299 448
O7 0.804 2.960 1.554 669 -784 -308
O8 1.448 1.498 0.047 1129 265 -336
H9 -0.056 -2.368 -2.098 1277 -3588 196
H10 -0.717 -1.070 -3.092 -50 135 592
H11 -0.742 0.383 -1.075 686 -884 29
H12 0.581 -2.186 0.243 -684 1735 286
H13 -0.400 1.055 2.550 -586 222 -439
H14 -1.071 1.011 0.876 -3746 1249 -2543